Calculated enthalpies of isomers (gas phase, 298.15 K)

**C16H10FN3O2 (±0.3 kcal/mol)**

isomer: ΔH relative to the lowest isomer listed (kcal/mol)
- O=[N+]([O-])c1cc2c(F)c(/C=C/c3ccccc3)cnc2cn1: 0.0
- O=[N+]([O-])c1cc2c(F)c(/C=C\c3ccccc3)cnc2cn1: 2.5

**C15H13NO2S (±0.8 kcal/mol)**

- O=C(O[C@H]1CCSc2ncccc21)c1ccccc1: 0.0
- COc1c(S)ccc2cc3cc(CO)ncc3cc12: 17.2

**C16H20O2 (±0.8 kcal/mol)**

- O=C(OC1CCCCC1)c1cccc2c1CCC2: 0.0
- C=C[C@H](OC(=O)CCc1ccccc1)C1CCC1: 43.3
- C=C[C@H](CC(C)=O)OC/C=C/Cc1ccccc1: 58.1

**C13H24N2O6S (±0.3 kcal/mol)**

- CO[C@]1(C(C)(C)C)CCC[C@@H](/C(=N/O)S(C)(=O)=O)[C@H]1[N+](=O)[O-]: 0.0
- CO[C@]1(C(C)(C)C)CCC[C@H](/C(=N\O)S(C)(=O)=O)[C@@H]1[N+](=O)[O-]: 4.0
- CO[C@]1(C(C)(C)C)CCC[C@H](/C(=N/O)S(C)(=O)=O)[C@@H]1[N+](=O)[O-]: 4.8
- CO[C@]1(C(C)(C)C)CCC[C@H](/C(=N/O)S(C)(=O)=O)[C@H]1[N+](=O)[O-]: 5.0